Calculated effects of one substituent (gas phase, 298.15 K, from a machine-learned potential, ±2 kJ/mol):

Addition of methanol to the carbonyl group with CO

{"substituent": "acetamido", "molecule": "COP(=O)(CC(=O)CNC(C)=O)OC", "product": "COC(O)(CNC(C)=O)CP(=O)(OC)OC", "reaction_enthalpy_kj_per_mol": -46}
{"substituent": "H", "molecule": "COP(=O)(CC(C)=O)OC", "product": "COC(C)(O)CP(=O)(OC)OC", "reaction_enthalpy_kj_per_mol": -43}
{"substituent": "cyclopropyl", "molecule": "COP(=O)(CC(=O)CC1CC1)OC", "product": "COC(O)(CC1CC1)CP(=O)(OC)OC", "reaction_enthalpy_kj_per_mol": -41}
{"substituent": "methylthio", "molecule": "COP(=O)(CC(=O)CSC)OC", "product": "COC(O)(CSC)CP(=O)(OC)OC", "reaction_enthalpy_kj_per_mol": -38}
{"substituent": "mercapto", "molecule": "COP(=O)(CC(=O)CS)OC", "product": "COC(O)(CS)CP(=O)(OC)OC", "reaction_enthalpy_kj_per_mol": -37}
{"substituent": "benzyl", "molecule": "COP(=O)(CC(=O)CCc1ccccc1)OC", "product": "COC(O)(CCc1ccccc1)CP(=O)(OC)OC", "reaction_enthalpy_kj_per_mol": -35}
{"substituent": "vinyl", "molecule": "C=CCC(=O)CP(=O)(OC)OC", "product": "C=CCC(O)(CP(=O)(OC)OC)OC", "reaction_enthalpy_kj_per_mol": -31}
{"substituent": "tert-butyl", "molecule": "COP(=O)(CC(=O)CC(C)(C)C)OC", "product": "COC(O)(CC(C)(C)C)CP(=O)(OC)OC", "reaction_enthalpy_kj_per_mol": -19}

Bond dissociation enthalpy

{"substituent": "cyclopropyl", "molecule": "NCCNC(=O)NCC1CC1", "product": "NC[CH]NC(=O)NCC1CC1 + [H]", "bond_dissociation_enthalpy_kj_per_mol": 384}
{"substituent": "benzyl", "molecule": "NCCNC(=O)NCCc1ccccc1", "product": "NC[CH]NC(=O)NCCc1ccccc1 + [H]", "bond_dissociation_enthalpy_kj_per_mol": 385}
{"substituent": "methoxycarbonyl", "molecule": "COC(=O)CNC(=O)NCCN", "product": "COC(=O)CNC(=O)N[CH]CN + [H]", "bond_dissociation_enthalpy_kj_per_mol": 387}
{"substituent": "acetyl", "molecule": "CC(=O)CNC(=O)NCCN", "product": "CC(=O)CNC(=O)N[CH]CN + [H]", "bond_dissociation_enthalpy_kj_per_mol": 387}
{"substituent": "tert-butyl", "molecule": "CC(C)(C)CNC(=O)NCCN", "product": "CC(C)(C)CNC(=O)N[CH]CN + [H]", "bond_dissociation_enthalpy_kj_per_mol": 387}
{"substituent": "phenyl", "molecule": "NCCNC(=O)NCc1ccccc1", "product": "NC[CH]NC(=O)NCc1ccccc1 + [H]", "bond_dissociation_enthalpy_kj_per_mol": 387}
{"substituent": "acetamido", "molecule": "CC(=O)NCNC(=O)NCCN", "product": "CC(=O)NCNC(=O)N[CH]CN + [H]", "bond_dissociation_enthalpy_kj_per_mol": 388}
{"substituent": "methoxy", "molecule": "COCNC(=O)NCCN", "product": "COCNC(=O)N[CH]CN + [H]", "bond_dissociation_enthalpy_kj_per_mol": 388}
{"substituent": "ethyl", "molecule": "CCCNC(=O)NCCN", "product": "CCCNC(=O)N[CH]CN + [H]", "bond_dissociation_enthalpy_kj_per_mol": 388}
{"substituent": "fluoro", "molecule": "NCCNC(=O)NCF", "product": "NC[CH]NC(=O)NCF + [H]", "bond_dissociation_enthalpy_kj_per_mol": 388}
{"substituent": "H", "molecule": "CNC(=O)NCCN", "product": "CNC(=O)N[CH]CN + [H]", "bond_dissociation_enthalpy_kj_per_mol": 389}
{"substituent": "vinyl", "molecule": "C=CCNC(=O)NCCN", "product": "C=CCNC(=O)N[CH]CN + [H]", "bond_dissociation_enthalpy_kj_per_mol": 389}
{"substituent": "bromo", "molecule": "NCCNC(=O)NCBr", "product": "NC[CH]NC(=O)NCBr + [H]", "bond_dissociation_enthalpy_kj_per_mol": 389}
{"substituent": "trifluoromethyl", "molecule": "NCCNC(=O)NCC(F)(F)F", "product": "NC[CH]NC(=O)NCC(F)(F)F + [H]", "bond_dissociation_enthalpy_kj_per_mol": 391}
{"substituent": "carbamoyl", "molecule": "NCCNC(=O)NCC(N)=O", "product": "NC[CH]NC(=O)NCC(N)=O + [H]", "bond_dissociation_enthalpy_kj_per_mol": 391}
{"substituent": "amino", "molecule": "NCCNC(=O)NCN", "product": "NC[CH]NC(=O)NCN + [H]", "bond_dissociation_enthalpy_kj_per_mol": 392}
{"substituent": "carboxy", "molecule": "NCCNC(=O)NCC(=O)O", "product": "NC[CH]NC(=O)NCC(=O)O + [H]", "bond_dissociation_enthalpy_kj_per_mol": 392}
{"substituent": "nitro", "molecule": "NCCNC(=O)NC[N+](=O)[O-]", "product": "NC[CH]NC(=O)NC[N+](=O)[O-] + [H]", "bond_dissociation_enthalpy_kj_per_mol": 397}
{"substituent": "formyl", "molecule": "NCCNC(=O)NCC=O", "product": "NC[CH]NC(=O)NCC=O + [H]", "bond_dissociation_enthalpy_kj_per_mol": 400}
{"substituent": "hydroxymethyl", "molecule": "NCCNC(=O)NCCO", "product": "NC[CH]NC(=O)NCCO + [H]", "bond_dissociation_enthalpy_kj_per_mol": 403}